## Computed bonds broken and formed (isolated molecules, 298.15 K, bond dissociation enthalpies in kcal/mol, machine-learned potential, ±0.4 kcal/mol)

O=CCF + bromine, BrBr -> FCBr + O=CBr; broken C-C in O=CCF 82.1, Br-Br in bromine, BrBr 46.0; formed C-Br in FCBr 69.8, C-Br in O=CBr 67.7; ΔH 128.1 - 137.5 = -9.4 kcal/mol